Conformers of O=Cc1ncsc1C(=O)c1ncncn1 (calculated, isolated molecules, atoms numbered as in the SMILES, hydrogens last, ±0.1 kcal/mol)

conformer: shape | energy above the lowest (kcal/mol)
1: O1-C2-C3-N4 -168°; S6-C7-C8-O9 28°; C7-C8-C10-N11 -143° | 0.00
2: O1-C2-C3-N4 -13°; S6-C7-C8-O9 158°; C7-C8-C10-N11 -151° | 3.63
3: O1-C2-C3-N4 10°; S6-C7-C8-O9 -169°; C7-C8-C10-N11 -145° | 3.99
4: O1-C2-C3-N4 17°; S6-C7-C8-O9 18°; C7-C8-C10-N11 43° | 4.57